## Calculated tautomers (isolated molecules, 298.15 K, from a machine-learned potential, ±1.5 kJ/mol)

tautomer A: tautomer B, ΔH (A to B) (kJ/mol), ΔG (A to B) (kJ/mol), B at equilibrium (%)
- CC(=O)C=CC=N: C=C(O)C=CC=N, 39, 42, <1
- CC(=O)C=CC=NC#N: C=C(O)C=CC=NC#N, 30, 33, <1
- CC(=O)CC=CC=N: C=C(O)C=CCC=N, 51, 54, <1
- CC(=O)CC=CC=N: CC(O)=CC=CC=N, 20, 23, <1
- CC(=O)CC=CC=N: CC(=O)C=CC=CN, -16, -14, >99
- CC(=O)CC=CC=N: C=C(O)C=CC=CN, 32, 36, <1
- CC(=O)OC=CC=N: C=C(O)OC=CC=N, 106, 108, <1
- CC(=O)OC=CC=NF: C=C(O)OC=CC=NF, 109, 111, <1
- CCN=CC=CN: CCN=CCC=N, 37, 35, <1
- CCN=CC=CN: CCNC=CC=N, 8, 10, 2